Conformers, calculated (gas phase, atoms numbered as in the SMILES, hydrogens last, ±0.4 kJ/mol)

**NC(=O)[C@H]1CC(=O)N(C(=O)O)C1**

| conformer | shape | energy above the lowest (kJ/mol) |
| --- | --- | --- |
| 1 | H13-N1-C2-O3 -180°; N1-C2-C4-C5 140°; C6-N8-C9-O10 176°; N8-C9-O11-H18 2°; hydrogen bond O11-H···O7 1.71 Å | 0.00 |
| 2 | H13-N1-C2-O3 -176°; N1-C2-C4-C5 159°; C6-N8-C9-O10 -176°; N8-C9-O11-H18 -1°; hydrogen bond O11-H···O7 1.71 Å | 2.90 |
| 3 | H13-N1-C2-O3 -173°; N1-C2-C4-C5 102°; C6-N8-C9-O10 -177°; N8-C9-O11-H18 0°; hydrogen bond O11-H···O7 1.71 Å | 5.74 |
| 4 | H13-N1-C2-O3 4°; N1-C2-C4-C5 -81°; C6-N8-C9-O10 -176°; N8-C9-O11-H18 -2°; hydrogen bond O11-H···O7 1.71 Å | 7.82 |

**NC(=O)[C@H]1CC(=O)N(C(N)=O)C1**

| conformer | shape | energy above the lowest (kJ/mol) |
| --- | --- | --- |
| 1 | H13-N1-C2-O3 -2°; N1-C2-C4-C5 139°; C6-N8-C9-N10 -7°; N8-C9-N10-H18 176°; hydrogen bond N10-H···O7 1.92 Å | 0.00 |
| 2 | H13-N1-C2-O3 -173°; N1-C2-C4-C5 164°; C6-N8-C9-N10 6°; N8-C9-N10-H18 -178°; hydrogen bond N10-H···O7 1.92 Å | 3.44 |
| 3 | H13-N1-C2-O3 3°; N1-C2-C4-C5 -77°; C6-N8-C9-N10 9°; N8-C9-N10-H18 -175°; hydrogen bond N10-H···O7 1.92 Å | 5.51 |
| 4 | H13-N1-C2-O3 -177°; N1-C2-C4-C5 89°; C6-N8-C9-N10 3°; N8-C9-N10-H18 1°; hydrogen bond N10-H···O7 1.92 Å | 6.45 |

**NC(=O)[C@H]1CC(=O)N(C2CC2)C1**

| conformer | shape | energy above the lowest (kJ/mol) |
| --- | --- | --- |
| 1 | H13-N1-C2-O3 3°; N1-C2-C4-C5 117°; C6-N8-C9-C10 -62° | 0.00 |
| 2 | H13-N1-C2-O3 172°; N1-C2-C4-C5 69°; C6-N8-C9-C10 55° | 0.77 |
| 3 | H13-N1-C2-O3 -174°; N1-C2-C4-C5 -70°; C6-N8-C9-C10 66° | 1.85 |
| 4 | H13-N1-C2-O3 6°; N1-C2-C4-C5 60°; C6-N8-C9-C10 -132° | 1.97 |
| 5 | H13-N1-C2-O3 174°; N1-C2-C4-C5 115°; C6-N8-C9-C10 114° | 2.11 |